Reaction enthalpies from bond strengths, computed (isolated molecules, 298.15 K, bond dissociation enthalpies in kJ/mol, ±2 kJ/mol)

CC(=O)C(N)C(=O)OCC(C)(C)C + water, O -> CC(=O)C(N)C(=O)O + CC(C)(C)CO
Broken: C-O in CC(=O)C(N)C(=O)OCC(C)(C)C 420.1, O-H in water, O 496.4
Formed: C-O in CC(=O)C(N)C(=O)O 469.9, O-H in CC(C)(C)CO 435.0
ΔH = 916.5 - 904.9 = 11.6 kJ/mol

CC(=O)C(N)C(=O)NCN + hydrogen, [H][H] -> methylamine, CN + CC(=O)C(N)C(N)=O
Broken: C-N in CC(=O)C(N)C(=O)NCN 399.4, H-H in hydrogen, [H][H] 435.4
Formed: C-H in methylamine, CN 387.8, N-H in CC(=O)C(N)C(N)=O 480.5
ΔH = 834.8 - 868.3 = -33.5 kJ/mol

C=CC(O)CC=O + hydrogen sulfide, S -> C=CC(O)CS + formaldehyde, C=O
Broken: C-C in C=CC(O)CC=O 359.8, S-H in hydrogen sulfide, S 380.5
Formed: C-S in C=CC(O)CS 322.1, C-H in formaldehyde, C=O 368.5
ΔH = 740.3 - 690.6 = 49.7 kJ/mol

Fc1cnccc1Cl + hydrogen, [H][H] -> hydrogen fluoride, F + Clc1ccncc1
Broken: F-C in Fc1cnccc1Cl 521.5, H-H in hydrogen, [H][H] 435.4
Formed: F-H in hydrogen fluoride, F 570.3, C-H in Clc1ccncc1 481.2
ΔH = 956.9 - 1051.5 = -94.6 kJ/mol

CC(C)(C)C1CC(CO)CCC1O + hydrogen chloride, Cl -> OCC1CCC(O)C(Cl)C1 + isobutane, CC(C)C
Broken: C-C in CC(C)(C)C1CC(CO)CCC1O 345.7, Cl-H in hydrogen chloride, Cl 431.1
Formed: C-Cl in OCC1CCC(O)C(Cl)C1 363.6, C-H in isobutane, CC(C)C 404.9
ΔH = 776.8 - 768.5 = 8.3 kJ/mol